Computed bond dissociation enthalpies of NC1CCC(Br)C1 (isolated molecules, 298.15 K, ±0.4 kcal/mol):

bond	radicals formed	bond dissociation enthalpy (kcal/mol)
C-Br	NC1C[CH]CC1 + [Br]	68.8
C-N	[NH2] + BrC1C[CH]CC1	83.4
C-H	N[C]1CCC(Br)C1 + [H]	90.1
C-H	NC1C[CH]C(Br)C1 + [H]	93.7
C-H	NC1[CH]C(Br)CC1 + [H]	93.9
C-H	NC1CC[C](Br)C1 + [H]	95.4
C-H	NC1[CH]CC(Br)C1 + [H]	97.9
N-H	[NH]C1CCC(Br)C1 + [H]	99.8